A relaxed molecule, calculated positions (Å). Atoms in the order of the SMILES, hydrogens last

atom x y z
C1 -3.14 0.75 -1.78
O2 -2.62 0.02 -0.66
C3 -1.37 0.34 -0.32
O4 -0.72 1.18 -0.90
C5 -0.90 -0.46 0.86
C6 0.53 -0.13 1.28
C7 1.57 -0.51 0.25
Br8 1.60 -2.44 -0.06
C9 2.96 -0.13 0.70
O10 3.27 0.10 1.84
O11 3.82 -0.07 -0.33
H12 -4.15 0.38 -1.92
H13 -2.54 0.57 -2.66
H14 -3.15 1.81 -1.56
H15 -1.59 -0.26 1.68
H16 -1.01 -1.52 0.62
H17 0.76 -0.63 2.22
H18 0.62 0.94 1.45
H19 1.37 -0.07 -0.73
H20 4.68 0.15 0.04

Bonds of each atom but hydrogen, with their lengths:
C1: O2 1.43, H12 1.08, H13 1.08, H14 1.08
O2: C1 1.43, C3 1.33
C3: O2 1.33, O4 1.21, C5 1.50
O4: C3 1.21
C5: C3 1.50, C6 1.53, H15 1.09, H16 1.09
C6: C5 1.53, C7 1.51, H17 1.09, H18 1.09
C7: C6 1.51, Br8 1.95, C9 1.51, H19 1.09
Br8: C7 1.95
C9: C7 1.51, O10 1.20, O11 1.34
O10: C9 1.20
O11: C9 1.34, H20 0.96

Double bonds: C3=O4, C9=O10

SMILES: COC(=O)CC[C@H](Br)C(=O)O